Distorted molecules, calculated forces (hartree/bohr, ±0.00018) and positions (bohr). Atoms in the order of the SMILES, hydrogens last

**CO/C(COC(C)=O)=N\O**

Energy above the relaxed shape: 0.0480 hartree

atom Fx Fy Fz x y z
C1 0.0019 0.0805 0.0616 3.856 0.276 -3.494
O2 -0.0051 -0.0302 -0.0084 1.226 -0.002 -3.082
C3 -0.0113 -0.0518 0.0469 0.490 -1.911 -1.621
C4 0.0036 -0.0422 0.0253 -1.912 -1.270 -0.155
O5 -0.0028 0.0263 0.0110 -1.322 0.685 1.577
C6 -0.0759 -0.0767 -0.0657 -3.318 1.754 2.827
C7 -0.0170 -0.0228 0.0781 -2.528 3.837 4.413
O8 0.0842 0.0441 0.0309 -5.543 0.882 2.348
N9 -0.0152 0.0810 -0.0430 1.479 -4.223 -1.121
O10 0.0041 -0.0614 0.0308 3.509 -4.515 -2.953
H11 0.0100 -0.0213 -0.0034 3.888 2.364 -3.892
H12 -0.0057 -0.0036 -0.0204 4.816 0.087 -1.606
H13 0.0088 -0.0300 -0.0337 4.787 -0.746 -4.851
H14 0.0116 0.0183 -0.0286 -2.577 -2.918 1.097
H15 -0.0046 0.0058 -0.0038 -3.428 -0.768 -1.416
H16 0.0289 -0.0047 -0.0146 -4.277 4.519 5.472
H17 0.0156 0.0289 -0.0173 -1.697 5.212 3.290
H18 -0.0275 0.0179 -0.0270 -1.042 3.056 5.855
H19 -0.0035 0.0419 -0.0188 3.968 -6.309 -2.444

Bond to hydrogen, length, relaxed length, force on H away from its neighbour:
C1–H11 2.126 2.049 -0.0201
C1–H12 2.126 2.053 -0.0204
C1–H13 1.937 2.049 0.0437
C4–H14 2.174 2.053 -0.0339
C4–H15 2.035 2.059 0.0072
C7–H16 2.155 2.049 -0.0321
C7–H17 1.960 2.055 0.0368
C7–H18 2.213 2.055 -0.0424
O10–H19 1.920 1.812 -0.0450

**CS(=O)(=O)/C=C/C(=O)OCCCO**

Energy above the relaxed shape: 0.1448 hartree

atom Fx Fy Fz x y z
C1 0.0005 0.0011 0.0002 -6.424 -3.755 -4.764
S2 -0.0019 -0.0032 0.0017 -3.386 -4.611 -3.694
O3 0.0000 -0.0001 -0.0005 -3.664 -6.318 -1.614
O4 0.0002 0.0011 0.0010 -1.894 -5.287 -5.847
C5 0.0020 0.0090 -0.0073 -2.171 -1.738 -2.537
C6 -0.0432 -0.1087 -0.0014 -1.532 -1.520 -0.116
C7 0.0287 0.2588 -0.2259 -0.429 0.292 1.187
O8 -0.0186 -0.1009 0.0580 -0.041 2.715 -0.491
O9 0.0466 -0.0392 0.1902 0.343 0.621 3.208
C10 0.0034 0.0175 -0.0017 1.556 2.779 4.374
C11 -0.0006 -0.0054 -0.0021 4.402 2.542 4.254
C12 -0.0010 0.0022 -0.0047 5.473 2.623 1.587
O13 0.0045 -0.0011 0.0039 4.888 4.899 0.321
H14 0.0002 -0.0003 0.0001 -7.227 -5.460 -5.585
H15 -0.0001 0.0001 -0.0001 -6.243 -2.295 -6.196
H16 0.0001 -0.0001 -0.0001 -7.549 -3.118 -3.169
H17 0.0009 0.0005 0.0012 -1.863 -0.245 -3.900
H18 -0.0111 -0.0211 -0.0088 -1.818 -3.053 1.201
H19 -0.0015 -0.0041 -0.0035 0.900 4.492 3.448
H20 -0.0010 -0.0041 -0.0009 0.893 2.749 6.315
H21 0.0004 0.0004 0.0003 4.981 0.788 5.177
H22 -0.0023 0.0004 0.0005 5.194 4.111 5.333
H23 -0.0006 0.0009 0.0003 4.822 0.987 0.500
H24 0.0003 0.0003 0.0009 7.525 2.505 1.682
H25 -0.0060 -0.0043 -0.0012 3.177 4.747 -0.281

Bond to hydrogen, length, relaxed length, force on H away from its neighbour:
C1–H14 2.056 2.056 0.0001
C1–H15 2.053 2.053 0.0001
C1–H16 2.053 2.053 -0.0002
C5–H17 2.045 2.045 -0.0003
C6–H18 2.041 2.041 0.0117
C10–H19 2.055 2.055 -0.0014
C10–H20 2.051 2.051 -0.0005
C11–H21 2.065 2.065 -0.0001
C11–H22 2.062 2.062 -0.0003
C12–H23 2.069 2.069 -0.0007
C12–H24 2.058 2.058 0.0003
O13–H25 1.820 1.820 0.0064